Calculated positions (Å) and forces (kJ/mol/Å, ±0.9), distorted molecules. Atoms in the order of the SMILES, hydrogens last

## N#CC/C=C(\O)CC(=O)O

Energy above the relaxed shape: 702.9 kJ/mol

atom	x (Å)	y (Å)	z (Å)	Fx (kJ/mol/Å)	Fy (kJ/mol/Å)	Fz (kJ/mol/Å)
N1	3.067	-2.946	0.816	-947.1	481.5	187.0
C2	1.844	-2.391	1.031	2349.0	-832.4	-294.0
C3	0.639	-2.234	1.065	-1509.5	495.8	281.5
C4	0.244	-1.127	-0.012	429.9	-928.6	-66.7
C5	-0.359	-0.075	0.105	-541.5	607.0	469.6
O6	-0.817	0.371	1.441	205.5	-1399.8	-85.4
C7	-0.926	0.704	-0.977	-121.9	215.5	-97.9
C8	-0.411	2.136	-0.827	-85.8	419.1	257.5
O9	-0.401	2.766	0.339	41.8	-268.8	-662.4
O10	-0.074	2.793	-2.188	-57.4	-34.4	503.8
H11	0.551	-1.610	2.122	-74.2	-150.4	-186.9
H12	-0.152	-3.121	1.018	185.1	164.2	19.4
H13	0.518	-1.618	-0.943	-26.3	87.1	-37.5
H14	-0.882	1.170	1.333	-114.6	1329.0	-118.8
H15	-0.390	0.426	-1.844	-19.4	-80.0	-138.4
H16	-2.139	0.664	-1.114	303.7	15.3	45.1
H17	0.122	3.715	-1.845	-17.3	-120.1	-76.0

## [SiH3][C@H]1CC[C@@H](c2ccncc2)C1

Energy above the relaxed shape: 125.3 kJ/mol

atom	x (Å)	y (Å)	z (Å)	Fx (kJ/mol/Å)	Fy (kJ/mol/Å)	Fz (kJ/mol/Å)
Si1	-3.192	0.074	2.052	119.9	137.2	-107.2
C2	-1.603	-0.707	1.377	-84.4	-61.5	3.2
C3	-1.829	-1.467	0.043	-166.7	-147.8	-29.0
C4	-0.696	-1.094	-0.874	106.9	-66.6	-147.5
C5	0.436	-0.608	-0.012	-126.3	137.5	236.9
C6	1.493	0.252	-0.614	-252.6	-38.6	27.2
C7	2.794	-0.122	-0.521	161.4	-289.1	132.2
C8	3.741	0.634	-1.120	268.5	-6.4	-82.1
N9	3.571	1.732	-1.857	-139.6	54.5	-2.4
C10	2.308	2.127	-1.934	-251.7	-176.2	200.0
C11	1.148	1.412	-1.264	419.1	167.9	-197.6
C12	-0.447	0.229	1.114	206.8	-352.6	63.6
H13	-4.225	-0.879	2.308	-63.3	-60.9	16.1
H14	-3.619	1.087	0.992	0.2	-54.7	46.5
H15	-2.865	0.874	3.244	-10.5	-8.1	21.5
H16	-1.299	-1.453	2.090	23.0	-31.7	46.8
H17	-2.801	-1.195	-0.480	89.5	-43.5	74.1
H18	-1.854	-2.603	0.251	-5.7	169.2	-40.6
H19	-0.962	-0.340	-1.601	-31.6	61.1	10.1
H20	-0.345	-1.894	-1.550	-25.7	-12.0	48.2
H21	0.866	-1.445	0.546	12.3	5.9	-16.0
H22	3.105	-1.140	0.006	-72.7	233.6	-109.3
H23	4.792	0.351	-1.146	-19.0	-36.5	48.7
H24	2.076	3.017	-2.450	-3.5	82.9	-64.2
H25	0.188	1.841	-1.384	-79.1	2.1	5.0
H26	-0.850	1.050	0.684	-56.0	299.5	-131.1
H27	0.133	0.407	2.033	-19.2	34.7	-53.2

## NC[C@H]1CC[C@@H](c2ccco2)C1

Energy above the relaxed shape: 981.4 kJ/mol

atom	x (Å)	y (Å)	z (Å)	Fx (kJ/mol/Å)	Fy (kJ/mol/Å)	Fz (kJ/mol/Å)
N1	0.002	-0.723	-3.816	-176.2	-178.8	1061.7
C2	0.495	0.419	-2.867	-255.8	19.3	-177.3
C3	0.939	0.072	-1.402	1000.6	434.3	-1169.0
C4	1.497	1.357	-0.624	-30.2	-158.6	-495.0
C5	1.319	0.705	0.751	626.1	766.0	27.2
C6	0.588	-0.401	0.573	-516.8	-663.9	971.7
C7	-0.665	-0.317	1.723	1161.4	-1178.4	34.6
C8	-0.602	-1.390	2.928	-396.3	834.9	-558.4
C9	-1.734	-0.878	3.543	91.7	-384.5	459.3
C10	-2.192	0.165	2.963	-408.1	473.7	-61.9
O11	-1.524	0.474	1.841	-507.1	553.8	-19.9
C12	0.007	-0.310	-0.647	-1410.9	-783.1	17.3
H13	-0.851	-1.193	-3.236	227.7	136.7	-345.9
H14	0.169	-0.452	-4.677	-54.0	90.6	-498.9
H15	-0.314	1.283	-2.914	110.1	-149.2	79.9
H16	1.183	0.790	-3.573	189.7	90.3	19.3
H17	1.818	-0.643	-1.614	-120.3	52.1	85.7
H18	2.455	1.613	-1.108	3.9	-14.3	104.1
H19	0.784	2.026	-1.197	28.1	43.0	221.5
H20	0.953	1.594	1.191	-100.2	11.8	197.8
H21	2.325	0.548	1.130	-0.3	4.1	32.1
H22	1.127	-1.464	0.989	-138.5	275.5	-175.1
H23	-0.050	-2.158	3.114	319.9	-415.6	72.9
H24	-2.087	-1.224	4.521	-16.8	15.1	-55.6
H25	-2.953	0.909	3.126	-20.5	-42.0	49.5
H26	-1.112	0.203	-0.798	291.4	-16.2	84.9
H27	-0.440	-1.404	-0.932	101.3	183.8	37.7

## CC=N

Energy above the relaxed shape: 7.1 kJ/mol

atom	x (Å)	y (Å)	z (Å)	Fx (kJ/mol/Å)	Fy (kJ/mol/Å)	Fz (kJ/mol/Å)
C1	-0.696	0.448	0.038	29.2	112.5	12.1
C2	0.280	-0.684	-0.075	-182.6	6.9	-32.0
N3	1.529	-0.655	-0.113	149.0	58.6	10.2
H4	-1.345	0.341	0.917	27.1	-5.8	-10.4
H5	-0.116	1.396	0.132	-57.6	-48.2	-4.9
H6	-1.386	0.536	-0.822	52.2	-21.9	24.2
H7	-0.201	-1.637	-0.187	-6.4	-66.7	3.3
H8	1.870	0.314	-0.024	-10.8	-35.4	-2.6

## CS(=O)(=O)/C=C/[C@H](O)c1ccc(N)cc1

Energy above the relaxed shape: 45.8 kJ/mol

atom	x (Å)	y (Å)	z (Å)	Fx (kJ/mol/Å)	Fy (kJ/mol/Å)	Fz (kJ/mol/Å)
C1	-3.073	-3.935	-0.418	12.8	-17.7	-9.0
S2	-2.382	-2.508	-1.194	381.6	-145.4	-281.9
O3	-3.466	-1.752	-1.752	-2.8	3.4	-15.9
O4	-1.191	-2.984	-2.112	-407.3	158.7	323.6
C5	-1.730	-1.588	0.145	18.5	-5.4	-9.7
C6	-0.420	-1.382	0.230	7.7	2.4	1.2
C7	0.222	-0.519	1.270	0.0	-1.2	-0.5
O8	-0.777	-0.119	2.198	-0.9	1.2	2.1
C9	0.917	0.663	0.638	-0.8	2.3	-1.1
C10	2.248	0.946	0.927	0.0	-4.7	2.4
C11	2.883	2.050	0.375	2.5	2.8	-0.7
C12	2.190	2.903	-0.486	-1.8	-1.3	-0.4
N13	2.835	3.974	-1.096	2.0	0.3	2.0
C14	0.850	2.622	-0.779	1.5	-0.7	0.9
C15	0.227	1.517	-0.225	0.9	-1.4	1.3
H16	-3.820	-3.618	0.305	0.8	7.5	-1.0
H17	-3.540	-4.511	-1.214	1.0	0.1	0.2
H18	-2.279	-4.505	0.054	-0.1	1.7	-2.2
H19	-2.448	-1.159	0.829	-5.6	-1.8	-2.8
H20	0.237	-1.828	-0.508	-2.6	-1.9	-2.0
H21	0.983	-1.123	1.780	-1.3	-0.1	-1.3
H22	-0.441	0.648	2.666	-1.2	-1.3	-0.4
H23	2.801	0.294	1.593	-1.0	1.7	-1.6
H24	3.921	2.252	0.605	-1.3	-0.6	-0.2
H25	3.637	4.323	-0.599	-0.7	-0.3	-1.1
H26	2.228	4.717	-1.398	-0.8	0.6	-0.4
H27	0.306	3.268	-1.455	-0.7	0.7	-0.5
H28	-0.808	1.310	-0.465	-0.3	0.3	-0.9

## [N-]=[N+]=Nc1cccc(CS)c1

Energy above the relaxed shape: 272.3 kJ/mol

atom	x (Å)	y (Å)	z (Å)	Fx (kJ/mol/Å)	Fy (kJ/mol/Å)	Fz (kJ/mol/Å)
N1	2.467	-1.040	-3.530	-695.1	-356.2	632.2
N2	1.449	-1.557	-2.601	598.4	265.3	-563.8
N3	0.603	-2.108	-1.887	129.7	98.0	-102.3
C4	0.031	-1.296	-0.872	-40.7	2.9	46.8
C5	-0.921	-1.915	-0.061	4.0	-3.9	-7.0
C6	-1.527	-1.185	0.947	-7.1	0.9	8.2
C7	-1.192	0.152	1.153	0.7	-10.3	-4.3
C8	-0.241	0.767	0.346	2.2	-0.4	-3.5
C9	0.132	2.201	0.576	1.5	3.3	-3.9
S10	1.819	2.412	1.228	0.4	-1.2	-0.4
C11	0.373	0.035	-0.671	7.7	7.2	-4.4
H12	-1.168	-2.951	-0.238	-0.8	0.0	1.1
H13	-2.267	-1.658	1.577	1.8	0.8	-1.3
H14	-1.672	0.716	1.941	-1.2	0.5	1.3
H15	-0.578	2.679	1.245	-1.4	0.0	0.9
H16	0.136	2.759	-0.361	-0.2	-2.2	2.0
H17	1.665	1.600	2.279	0.1	0.3	0.9
H18	1.125	0.510	-1.288	0.2	-4.9	-2.6

## CC(=O)NC[C@H](C)OC(=O)CO

Energy above the relaxed shape: 597.6 kJ/mol

atom	x (Å)	y (Å)	z (Å)	Fx (kJ/mol/Å)	Fy (kJ/mol/Å)	Fz (kJ/mol/Å)
C1	-0.277	-2.925	0.935	-393.7	76.4	-476.8
C2	-0.600	-1.793	-0.200	-62.0	122.9	482.5
O3	0.112	-1.693	-1.144	-5.7	27.4	-162.6
N4	-1.576	-0.703	0.265	467.5	-1001.9	-132.0
C5	-1.563	0.390	-0.458	-586.7	640.1	967.7
C6	-0.766	1.507	0.134	241.6	271.7	-62.8
C7	-1.053	2.959	-0.506	126.4	-531.6	13.4
O8	0.757	1.179	-0.194	-992.0	865.6	-1007.9
C9	1.295	0.467	0.507	813.8	-574.1	652.2
O10	1.165	0.358	1.683	-137.7	-131.5	383.6
C11	2.564	0.011	-0.044	268.1	-574.0	-126.3
O12	2.687	-0.227	-1.507	-143.8	56.0	202.8
H13	0.529	-2.659	1.448	335.3	120.0	190.9
H14	-0.132	-3.766	0.281	23.7	-68.6	32.2
H15	-1.132	-3.030	1.543	-81.3	-39.0	78.5
H16	-1.697	-0.895	1.199	-72.6	73.8	221.3
H17	-1.444	0.229	-1.344	141.4	-150.9	-971.8
H18	-2.746	0.570	-0.201	209.4	157.1	-162.9
H19	-0.610	1.560	1.202	-106.4	-33.4	31.2
H20	-2.043	3.121	-0.294	-197.6	130.4	51.8
H21	-0.894	2.718	-1.509	-45.5	-4.8	-200.2
H22	-0.265	3.581	-0.335	138.8	213.1	142.9
H23	3.366	0.595	0.298	80.3	135.6	2.8
H24	2.876	-1.034	0.506	-107.2	210.4	-117.0
H25	1.789	-0.577	-1.690	86.0	8.9	-33.3

## CC#C[C@H](O)Cc1ccc(N)cc1

Energy above the relaxed shape: 293.6 kJ/mol

atom	x (Å)	y (Å)	z (Å)	Fx (kJ/mol/Å)	Fy (kJ/mol/Å)	Fz (kJ/mol/Å)
C1	-0.037	3.914	-0.399	230.1	502.9	101.0
C2	-0.784	2.766	-0.583	255.7	482.9	93.1
C3	-1.264	1.803	-0.960	-491.1	-761.1	-158.0
C4	-2.055	0.564	-1.224	-118.9	-43.9	-53.6
O5	-2.857	-0.027	-0.129	226.8	131.1	60.5
C6	-1.149	-0.507	-1.698	308.1	-294.0	-195.4
C7	-0.103	-0.967	-0.641	-413.7	-67.6	-24.8
C8	1.073	-0.321	-0.474	-17.4	-114.5	58.7
C9	1.832	-0.769	0.555	551.5	217.4	140.8
C10	1.551	-1.739	1.550	-422.4	-40.7	-324.8
N11	2.372	-2.055	2.512	197.7	83.5	180.5
C12	0.297	-2.438	1.422	-24.2	283.2	-342.7
C13	-0.542	-1.948	0.271	35.6	-252.3	242.0
H14	-0.025	4.751	-1.232	-27.6	-205.8	96.7
H15	-0.470	4.555	0.455	89.7	-109.4	-78.5
H16	1.074	3.697	-0.209	-159.2	29.4	0.2
H17	-2.745	0.748	-2.090	16.7	10.8	112.4
H18	-2.162	-0.177	0.600	-157.4	23.1	-146.1
H19	-1.589	-1.514	-2.070	-22.4	192.6	69.6
H20	-0.538	-0.183	-2.618	-87.5	-2.4	117.9
H21	1.332	0.411	-1.179	72.7	88.5	-48.5
H22	2.996	-0.171	0.574	-323.1	-192.4	41.7
H23	2.280	-2.899	2.975	-48.5	-163.6	81.2
H24	3.303	-1.840	2.330	158.8	47.1	-2.8
H25	0.006	-3.303	2.000	-1.0	21.3	16.3
H26	-1.546	-2.525	0.201	170.8	134.0	-37.3